Bond dissociation enthalpies, computed (isolated molecules, 298.15 K, from a machine-learned potential, ±0.6 kcal/mol)

CSc1cccc(SC)c1:

| bond | radicals formed | bond dissociation enthalpy (kcal/mol) |
| --- | --- | --- |
| C-S | [CH3] + CSc1cccc([S])c1 | 67.2 |
| C-S | C[S] + CSc1c[c]ccc1 | 86.3 |
| C-H | [CH2]Sc1cccc(SC)c1 + [H] | 94.0 |
| C-H | CSc1[c]ccc(SC)c1 + [H] | 112.9 |
| C-H | CSc1c[c]cc(SC)c1 + [H] | 112.4 |
| C-H | CSc1[c]c(SC)ccc1 + [H] | 111.7 |

C[Si](C)(C)c1cccc(C(=O)O)c1:

| bond | radicals formed | bond dissociation enthalpy (kcal/mol) |
| --- | --- | --- |
| C-Si | [CH3] + C[Si](C)c1cccc(C(=O)O)c1 | 91.6 |
| C-Si | C[Si](C)C + O=C(O)c1c[c]ccc1 | 103.6 |
| C-C | C[Si](C)(C)c1c[c]ccc1 + O=[C]O | 106.7 |
| C-O | C[Si](C)(C)c1cccc([C]=O)c1 + [OH] | 109.4 |
| C-H | [CH2][Si](C)(C)c1cccc(C(=O)O)c1 + [H] | 101.5 |
| C-H | C[Si](C)(C)c1[c]ccc(C(=O)O)c1 + [H] | 110.8 |
| C-H | C[Si](C)(C)c1c[c]cc(C(=O)O)c1 + [H] | 112.5 |
| C-H | C[Si](C)(C)c1cc[c]c(C(=O)O)c1 + [H] | 113.6 |
| O-H | C[Si](C)(C)c1cccc(C([O])=O)c1 + [H] | 109.3 |
| C-H | C[Si](C)(C)c1[c]c(C(=O)O)ccc1 + [H] | 111.7 |

Cc1ccc(-c2cccc(C=O)c2)cc1:

| bond | radicals formed | bond dissociation enthalpy (kcal/mol) |
| --- | --- | --- |
| C-C | [CH3] + O=Cc1cccc(-c2cc[c]cc2)c1 | 103.7 |
| C-C | Cc1cc[c]cc1 + O=Cc1c[c]ccc1 | 118.7 |
| C-C | Cc1ccc(-c2c[c]ccc2)cc1 + [CH]=O | 99.1 |
| C-H | [CH2]c1ccc(-c2cccc(C=O)c2)cc1 + [H] | 88.9 |
| C-H | Cc1[c]cc(-c2cccc(C=O)c2)cc1 + [H] | 112.6 |
| C-H | Cc1c[c]c(-c2cccc(C=O)c2)cc1 + [H] | 112.4 |
| C-H | Cc1ccc(-c2[c]ccc(C=O)c2)cc1 + [H] | 112.6 |
| C-H | Cc1ccc(-c2c[c]cc(C=O)c2)cc1 + [H] | 112.9 |
| C-H | Cc1ccc(-c2cc[c]c(C=O)c2)cc1 + [H] | 113.7 |
| C-H | Cc1ccc(-c2cccc([C]=O)c2)cc1 + [H] | 90.9 |
| C-H | Cc1ccc(-c2[c]c(C=O)ccc2)cc1 + [H] | 113.2 |

Cc1ccc(-c2cccc(CCl)c2)cc1:

| bond | radicals formed | bond dissociation enthalpy (kcal/mol) |
| --- | --- | --- |
| C-C | [CH3] + ClCc1cccc(-c2cc[c]cc2)c1 | 103.6 |
| C-C | Cc1cc[c]cc1 + ClCc1c[c]ccc1 | 118.7 |
| C-C | Cc1ccc(-c2c[c]ccc2)cc1 + [CH2]Cl | 100.8 |
| C-Cl | [CH2]c1cccc(-c2ccc(C)cc2)c1 + [Cl] | 71.8 |
| C-H | [CH2]c1ccc(-c2cccc(CCl)c2)cc1 + [H] | 88.9 |
| C-H | Cc1[c]cc(-c2cccc(CCl)c2)cc1 + [H] | 112.5 |
| C-H | Cc1c[c]c(-c2cccc(CCl)c2)cc1 + [H] | 112.3 |
| C-H | Cc1ccc(-c2[c]ccc(CCl)c2)cc1 + [H] | 112.8 |
| C-H | Cc1ccc(-c2c[c]cc(CCl)c2)cc1 + [H] | 112.8 |
| C-H | Cc1ccc(-c2cc[c]c(CCl)c2)cc1 + [H] | 113.4 |
| C-H | Cc1ccc(-c2cccc([CH]Cl)c2)cc1 + [H] | 86.4 |
| C-H | Cc1ccc(-c2[c]c(CCl)ccc2)cc1 + [H] | 112.9 |

Cc1cccc(-c2ccc(C(F)(F)F)cc2)c1:

| bond | radicals formed | bond dissociation enthalpy (kcal/mol) |
| --- | --- | --- |
| C-C | [CH3] + FC(F)(F)c1ccc(-c2c[c]ccc2)cc1 | 103.5 |
| C-C | Cc1c[c]ccc1 + FC(F)(F)c1cc[c]cc1 | 118.5 |
| C-C | Cc1cccc(-c2cc[c]cc2)c1 + F[C](F)F | 111.0 |
| C-F | Cc1cccc(-c2ccc([C](F)F)cc2)c1 + [F] | 118.7 |
| C-H | [CH2]c1cccc(-c2ccc(C(F)(F)F)cc2)c1 + [H] | 89.8 |
| C-H | Cc1[c]ccc(-c2ccc(C(F)(F)F)cc2)c1 + [H] | 113.0 |
| C-H | Cc1c[c]cc(-c2ccc(C(F)(F)F)cc2)c1 + [H] | 112.7 |
| C-H | Cc1cc[c]c(-c2ccc(C(F)(F)F)cc2)c1 + [H] | 112.9 |
| C-H | Cc1cccc(-c2[c]cc(C(F)(F)F)cc2)c1 + [H] | 113.1 |
| C-H | Cc1cccc(-c2c[c]c(C(F)(F)F)cc2)c1 + [H] | 114.1 |
| C-H | Cc1[c]c(-c2ccc(C(F)(F)F)cc2)ccc1 + [H] | 112.5 |

Cc1cccc(-c2ccc([N+](=O)[O-])cc2)c1:

| bond | radicals formed | bond dissociation enthalpy (kcal/mol) |
| --- | --- | --- |
| C-C | [CH3] + O=[N+]([O-])c1ccc(-c2c[c]ccc2)cc1 | 103.6 |
| C-C | Cc1c[c]ccc1 + O=[N+]([O-])c1cc[c]cc1 | 118.9 |
| C-H | [CH2]c1cccc(-c2ccc([N+](=O)[O-])cc2)c1 + [H] | 89.9 |
| C-H | Cc1[c]ccc(-c2ccc([N+](=O)[O-])cc2)c1 + [H] | 113.0 |
| C-H | Cc1c[c]cc(-c2ccc([N+](=O)[O-])cc2)c1 + [H] | 112.7 |
| C-H | Cc1cc[c]c(-c2ccc([N+](=O)[O-])cc2)c1 + [H] | 112.9 |
| C-H | Cc1cccc(-c2[c]cc([N+](=O)[O-])cc2)c1 + [H] | 113.2 |
| C-H | Cc1cccc(-c2c[c]c([N+](=O)[O-])cc2)c1 + [H] | 115.4 |
| C-H | Cc1[c]c(-c2ccc([N+](=O)[O-])cc2)ccc1 + [H] | 112.5 |
| C-N | Cc1cccc(-c2cc[c]cc2)c1 + O=[N+][O-] | 74.3 |

Cc1cccc(-c2ccncc2)c1:

| bond | radicals formed | bond dissociation enthalpy (kcal/mol) |
| --- | --- | --- |
| C-C | [CH3] + [c]1cccc(-c2ccncc2)c1 | 103.4 |
| C-C | Cc1c[c]ccc1 + [c]1ccncc1 | 117.6 |
| C-H | [CH2]c1cccc(-c2ccncc2)c1 + [H] | 89.8 |
| C-H | Cc1[c]ccc(-c2ccncc2)c1 + [H] | 112.9 |
| C-H | Cc1c[c]cc(-c2ccncc2)c1 + [H] | 112.6 |
| C-H | Cc1cc[c]c(-c2ccncc2)c1 + [H] | 112.9 |
| C-H | Cc1cccc(-c2[c]cncc2)c1 + [H] | 113.0 |
| C-H | Cc1cccc(-c2c[c]ncc2)c1 + [H] | 107.3 |
| C-H | Cc1[c]c(-c2ccncc2)ccc1 + [H] | 112.5 |

Cc1cccc(C#N)c1:

| bond | radicals formed | bond dissociation enthalpy (kcal/mol) |
| --- | --- | --- |
| C-C | [CH3] + N#Cc1c[c]ccc1 | 104.2 |
| C-C | Cc1c[c]ccc1 + [C]#N | 133.9 |
| C-H | [CH2]c1cccc(C#N)c1 + [H] | 90.1 |
| C-H | Cc1[c]ccc(C#N)c1 + [H] | 112.9 |
| C-H | Cc1c[c]cc(C#N)c1 + [H] | 113.2 |
| C-H | Cc1cc[c]c(C#N)c1 + [H] | 114.8 |
| C-H | Cc1[c]c(C#N)ccc1 + [H] | 114.3 |